# Enthalpies of isomers of C12H9ClO3 (computed, gas phase, 298.15 K, ±3 kJ/mol)

isomer	ΔH relative to the lowest isomer listed (kJ/mol)
COC(=O)c1ccc(-c2ccc(Cl)cc2)o1	0
C=C/C=C(\C(=O)O)C(=O)c1ccc(Cl)cc1	18
CC(=O)Oc1oc(Cl)cc1-c1ccccc1	27
C=C/C=C(/C(=O)C(=O)O)c1ccc(Cl)cc1	38
C#CCC(=O)OC(=O)Cc1ccc(Cl)cc1	105